A relaxed molecule, calculated positions (Å). Atoms in no particular order

| atom | x (Å) | y (Å) | z (Å) |
| --- | --- | --- | --- |
| C1 | 1.127 | -0.118 | -1.850 |
| H2 | -1.761 | 1.552 | -1.223 |
| C3 | -0.903 | 0.930 | -1.026 |
| C4 | 0.434 | -0.444 | 0.447 |
| C5 | -0.022 | -0.809 | 2.838 |
| H6 | -0.528 | 0.220 | 4.606 |
| N7 | -0.215 | 1.278 | -3.360 |
| H8 | -1.385 | 0.543 | 1.023 |
| C9 | 0.687 | -1.053 | 1.759 |
| H10 | 1.522 | -1.741 | 1.831 |
| O11 | 0.614 | 1.055 | -4.232 |
| Br12 | -2.280 | -1.582 | 4.312 |
| C13 | -0.684 | 0.365 | 0.219 |
| O14 | -1.216 | 1.963 | -3.506 |
| C15 | -0.738 | -0.563 | 3.893 |
| C16 | 1.331 | -0.680 | -0.598 |
| C17 | 0.011 | 0.679 | -2.040 |
| H18 | 1.810 | -0.286 | -2.667 |
| H19 | 2.195 | -1.308 | -0.428 |

Bonds of each atom but hydrogen, with their lengths:
C1: C16 1.387, C17 1.384, H18 1.078
C3: H2 1.078, C13 1.385, C17 1.388
C4: C9 1.468, C13 1.399, C16 1.397
C5: C9 1.314, C15 1.299
N7: O11 1.224, O14 1.222, C17 1.467
C9: C4 1.468, C5 1.314, H10 1.084
O11: N7 1.224
Br12: C15 1.895
C13: C3 1.385, C4 1.399, H8 1.081
O14: N7 1.222
C15: C5 1.299, H6 1.080, Br12 1.895
C16: C1 1.387, C4 1.397, H19 1.082
C17: C1 1.384, C3 1.388, N7 1.467

Double bonds: C5=C9, C5=C15, N7=O11
Aromatic bonds: C1:C16, C1:C17, C3:C13, C3:C17, C4:C13, C4:C16

SMILES: O=[N+]([O-])c1ccc(C=C=CBr)cc1

Atoms in the order of the SMILES: O11, N7, O14, C17, C3, C13, C4, C9, C5, C15, Br12, C16, C1